## Effects of one substituent, calculated (gas phase, 298.15 K, ±0.02 eV)

### Bond dissociation enthalpy

substituent: molecule, product, bond dissociation enthalpy (eV)
- H: NC1CCNC(=O)C1, N[C]1CCNC(=O)C1 + [H], 3.954
- trifluoromethyl: NC1CCN(C(F)(F)F)C(=O)C1, N[C]1CCN(C(F)(F)F)C(=O)C1 + [H], 3.979
- methoxycarbonyl: COC(=O)N1CCC(N)CC1=O, COC(=O)N1CC[C](N)CC1=O + [H], 3.963
- phenyl: NC1CCN(c2ccccc2)C(=O)C1, N[C]1CCN(c2ccccc2)C(=O)C1 + [H], 3.957
- acetyl: CC(=O)N1CCC(N)CC1=O, CC(=O)N1CC[C](N)CC1=O + [H], 3.967

substituent: molecule, product, bond dissociation enthalpy (eV)
- ethynyl: C#CC(NC(=O)c1ccccc1)S(C)(=O)=O, C#CC(NC(=O)c1cc[c]cc1)S(C)(=O)=O + [H], 4.903
- vinyl: C=CC(NC(=O)c1ccccc1)S(C)(=O)=O, C=CC(NC(=O)c1cc[c]cc1)S(C)(=O)=O + [H], 4.901
- trifluoromethyl: CS(=O)(=O)C(NC(=O)c1ccccc1)C(F)(F)F, CS(=O)(=O)C(NC(=O)c1cc[c]cc1)C(F)(F)F + [H], 4.905
- bromo: CS(=O)(=O)C(Br)NC(=O)c1ccccc1, CS(=O)(=O)C(Br)NC(=O)c1cc[c]cc1 + [H], 4.901
- acetamido: CC(=O)NC(NC(=O)c1ccccc1)S(C)(=O)=O, CC(=O)NC(NC(=O)c1cc[c]cc1)S(C)(=O)=O + [H], 4.896

### Proton affinity

substituent: molecule, product, proton affinity (eV)
- cyanomethyl: C=CC(CC#N)SC#N, C=CC(CC#N)[SH+]C#N, 7.222
- silyl: C=CC([SiH3])SC#N, C=CC([SiH3])[SH+]C#N, 7.401
- cyclobutyl: C=CC(SC#N)C1CCC1, C=CC([SH+]C#N)C1CCC1, 7.613
- cyano: C=CC(C#N)SC#N, C=CC(C#N)[SH+]C#N, 6.783
- formyl: C=CC(C=O)SC#N, C=CC(C=O)[SH+]C#N, 7.380